Acidities, computed (gas phase, 298.15 K, ±1.9 kJ/mol):

CS(=O)C1CCC1F

ion formed,atom,deprotonation enthalpy (kJ/mol)
CS(=O)[C-]1CCC1F,C,1544.9
[CH2-]S(=O)C1CCC1F,C,1552.5

CC(CCO)C(=O)O

ion formed,atom,deprotonation enthalpy (kJ/mol)
CC(CCO)C(=O)[O-],O,1400.3
C[C-](CCO)C(=O)O,C,1502.3

NCc1nnoc1N

ion formed,atom,deprotonation enthalpy (kJ/mol)
[NH-]c1onnc1CN,N,1443.0